# Calculated geometry and vibrations (isolated molecules, Å, at the energy minimum)

## Cc1cccc(C(=O)OCc2ccccc2)c1, C15H14O2

31
Cc1cccc(C(=O)OCc2ccccc2)c1 C15H14O2
C 2.27 -3.04 0.18
H -0.67 3.84 -0.66
H -4.39 2.71 -2.46
O 0.37 1.27 0.94
C -2.90 1.50 0.34
C 2.33 -0.26 -0.21
H -4.73 1.04 -0.67
H 3.23 -4.95 0.37
C 3.33 -1.06 -0.73
C 1.26 -2.23 0.70
H 2.34 0.81 -0.35
C -1.56 3.23 -0.67
H 1.73 -4.80 1.29
H 1.67 -5.00 -0.45
H -3.03 0.76 1.11
H 4.14 -0.61 -1.29
C 0.18 -0.05 1.09
H 0.45 -2.66 1.26
C 2.22 -4.53 0.36
C -3.84 1.65 -0.67
O -0.78 -0.53 1.64
C 3.30 -2.44 -0.54
H 4.09 -3.05 -0.95
C -0.70 2.11 1.41
C -2.50 3.38 -1.68
H -0.22 3.06 1.64
H -1.13 1.68 2.31
H -2.35 4.11 -2.45
C 1.29 -0.85 0.51
C -1.75 2.29 0.34
C -3.65 2.59 -1.68

Vibrational wavenumbers, cm⁻¹: 16, 23, 28, 30, 72, 130, 140, 183, 213, 253, 262, 347, 385, 400, 410, 431, 475, 499, 512, 541, 611, 629, 681, 695, 710, 756, 768, 791, 824, 840, 861, 882, 922, 940, 950, 991, 994, 1002, 1005, 1008, 1018, 1020, 1022, 1050, 1068, 1109, 1118, 1131, 1174, 1187, 1200, 1225, 1246, 1288, 1314, 1317, 1340, 1343, 1367, 1407, 1419, 1465, 1491, 1497, 1498, 1506, 1525, 1535, 1635, 1636, 1656, 1659, 1771, 3041, 3090, 3109, 3132, 3151, 3172, 3173, 3183, 3194, 3195, 3197, 3202, 3209, 3224
Zero-point energy: 158.3 kcal/mol
Entropy at 298.15 K (vibrations below 60 cm^-1 counted as 60): 515.7 J/(mol K)
Rotational constants (GHz): 1.066, 0.216, 0.208

## N#CCOC(=O)c1cccc(CN)c1, C10H10N2O2

24
N#CCOC(=O)c1cccc(CN)c1 C10H10N2O2
H -1.62 3.15 1.39
C -0.81 0.98 -1.09
H -2.01 2.74 -1.02
C 0.20 0.32 1.01
H -3.02 0.32 -2.53
C 2.77 -3.58 0.98
H -0.68 -0.25 -2.82
O 1.27 -0.46 2.99
H 1.75 -2.93 2.70
C -1.02 0.76 -2.57
H -0.19 1.57 2.69
C -1.17 2.29 0.91
N -2.41 1.02 -2.94
C -0.37 1.42 1.64
C -0.02 0.10 -0.36
H 0.42 -0.76 -0.84
H -2.52 0.96 -3.94
C -1.38 2.07 -0.45
H -0.40 1.46 -3.13
C 2.32 -2.52 1.87
C 1.03 -0.59 1.82
N 3.14 -4.44 0.30
H 3.18 -1.99 2.28
O 1.52 -1.63 1.10

Vibrational wavenumbers, cm⁻¹: 30, 35, 66, 70, 105, 155, 178, 202, 259, 276, 294, 346, 349, 373, 432, 475, 496, 574, 600, 680, 703, 762, 800, 833, 854, 904, 929, 963, 987, 998, 1012, 1018, 1023, 1040, 1081, 1108, 1140, 1179, 1184, 1228, 1266, 1293, 1313, 1343, 1350, 1405, 1421, 1475, 1498, 1513, 1527, 1637, 1654, 1662, 1784, 2310, 3002, 3060, 3080, 3128, 3191, 3199, 3206, 3215, 3504, 3594
Zero-point energy: 117.8 kcal/mol
Entropy at 298.15 K (vibrations below 60 cm^-1 counted as 60): 485.0 J/(mol K)
Rotational constants (GHz): 1.132, 0.360, 0.277

## N#CCOC(=O)c1cccc(Cl)c1, C9H6ClNO2

19
N#CCOC(=O)c1cccc(Cl)c1 C9H6ClNO2
H 0.32 1.77 -0.12
C -1.00 -0.63 -0.25
Cl 3.45 -2.59 1.43
N -4.08 2.57 -1.62
C 3.03 0.03 0.97
C -3.01 0.26 -0.99
H -3.04 -0.40 -1.85
C 1.17 -1.45 0.55
O -1.52 -1.71 -0.28
H 0.74 -2.44 0.53
C 2.48 -1.24 0.95
C 2.25 1.12 0.58
C 0.93 0.93 0.18
O -1.66 0.50 -0.59
H 4.05 0.17 1.28
C 0.40 -0.36 0.17
C -3.59 1.56 -1.34
H 2.67 2.11 0.59
H -3.57 -0.19 -0.18

Vibrational wavenumbers, cm⁻¹: 24, 66, 73, 105, 158, 186, 208, 262, 296, 348, 363, 417, 432, 470, 510, 576, 667, 686, 750, 761, 822, 880, 930, 945, 987, 1004, 1016, 1023, 1045, 1104, 1118, 1159, 1186, 1267, 1288, 1309, 1336, 1405, 1461, 1498, 1511, 1625, 1644, 1788, 2311, 3082, 3131, 3200, 3216, 3221, 3228
Zero-point energy: 83.1 kcal/mol
Entropy at 298.15 K (vibrations below 60 cm^-1 counted as 60): 453.5 J/(mol K)
Rotational constants (GHz): 2.056, 0.293, 0.257

## N#CCOC(=O)c1cccc(F)c1, C9H6FNO2

19
N#CCOC(=O)c1cccc(F)c1 C9H6FNO2
N -1.59 4.64 1.24
C 2.39 -0.54 -0.81
H -0.89 -2.48 -0.14
H 3.31 0.00 -1.00
C -1.14 0.11 0.37
C -1.82 3.52 1.13
C 0.02 -1.94 -0.33
C 1.27 0.14 -0.36
H -2.46 1.69 1.96
C 0.09 -0.56 -0.11
C -2.15 2.10 1.00
F 1.11 -3.90 -0.99
O -0.97 1.44 0.53
C 2.34 -1.91 -1.03
H 1.30 1.21 -0.19
H -2.97 1.97 0.29
O -2.19 -0.45 0.60
H 3.20 -2.46 -1.38
C 1.16 -2.58 -0.78

Vibrational wavenumbers, cm⁻¹: 26, 66, 78, 105, 180, 200, 242, 296, 301, 347, 408, 441, 473, 526, 543, 580, 675, 686, 767, 810, 819, 921, 928, 933, 987, 1000, 1020, 1023, 1048, 1101, 1127, 1179, 1243, 1267, 1302, 1314, 1345, 1406, 1485, 1498, 1524, 1643, 1660, 1788, 2312, 3082, 3131, 3203, 3220, 3225, 3231
Zero-point energy: 83.9 kcal/mol
Entropy at 298.15 K (vibrations below 60 cm^-1 counted as 60): 443.1 J/(mol K)
Rotational constants (GHz): 2.206, 0.366, 0.314